Calculated geometry and vibrations (gas phase, Å, at the energy minimum)

Cc1cnc(C(=O)Oc2ccc3[nH]nnc3c2)n1C(F)(F)F, C12H8F3N5O2:

30
C12H8F3N5O2
C -1.405 -3.076 2.550
C -1.032 -0.342 2.453
C 0.256 0.183 -0.182
F 2.117 3.700 -1.918
H -1.258 -0.312 4.585
N -0.312 0.052 -2.575
H 1.260 3.691 -4.234
O 1.123 0.385 0.623
C 0.290 0.651 -1.584
H -1.746 -3.090 5.682
N -1.654 -3.213 4.691
C -1.424 -2.301 3.711
H -0.880 0.723 2.363
C 1.627 2.674 -4.348
C -1.189 -2.493 1.295
C -1.004 -1.134 1.286
N -1.623 -4.392 2.892
F 2.961 2.089 -0.791
N 1.084 1.697 -2.029
H -0.242 0.410 -4.682
O -0.868 -0.523 0.039
H 2.706 2.686 -4.210
H -1.175 -3.069 0.383
C 0.956 1.729 -3.415
C -1.240 -0.913 3.689
H 1.415 2.342 -5.361
N -1.770 -4.457 4.172
C 1.823 2.611 -1.215
C 0.097 0.707 -3.705
F 1.108 2.988 -0.167

Frequencies (harmonic, cm-1): 16, 26, 36, 52, 78, 90, 132, 163, 182, 200, 240, 250, 253, 286, 305, 333, 368, 385, 423, 435, 448, 471, 474, 512, 546, 588, 603, 622, 624, 656, 682, 699, 717, 770, 777, 778, 787, 805, 841, 857, 862, 911, 957, 963, 1001, 1007, 1031, 1052, 1071, 1084, 1142, 1156, 1178, 1219, 1239, 1247, 1256, 1273, 1286, 1305, 1328, 1339, 1392, 1400, 1420, 1427, 1442, 1492, 1495, 1505, 1520, 1536, 1612, 1641, 1679, 1800, 3058, 3133, 3144, 3207, 3224, 3226, 3260, 3682
Zero-point energy: 537 kJ/mol
Entropy at 298.15 K (vibrations below 60 cm^-1 counted as 60): 567.7 J/(mol K)
Rotational constants (GHz): 0.854, 0.124, 0.113

Cc1ccc(CC[C@@H](Cl)C(F)F)cc1, C11H13ClF2:

27
C11H13ClF2
C 2.341 0.484 0.042
C -1.453 -1.936 0.130
H 0.580 3.007 -1.341
H 3.696 2.957 -1.126
H 1.582 -0.900 1.496
F -3.569 -2.973 -0.080
H -0.646 -1.560 -0.498
C 1.360 -0.038 0.879
H -2.541 -0.135 0.290
C -0.993 -0.068 1.791
C 2.082 1.586 -0.769
C -0.174 1.631 0.116
C 3.150 2.170 -1.649
H 3.871 1.410 -1.947
C 0.806 2.151 -0.719
C -2.474 -2.591 -0.777
C 0.088 0.528 0.930
H -1.156 2.088 0.136
Cl -0.734 -3.220 1.146
H -2.081 -3.459 -1.303
H 3.321 0.025 0.018
H 2.723 2.607 -2.549
F -2.883 -1.676 -1.696
C -2.043 -0.825 0.975
H -1.501 0.721 2.349
H -2.803 -1.243 1.633
H -0.548 -0.742 2.522

Frequencies (harmonic, cm-1): 26, 29, 37, 44, 84, 120, 141, 190, 215, 282, 298, 338, 382, 394, 414, 430, 470, 542, 565, 651, 686, 717, 729, 750, 823, 831, 854, 869, 945, 966, 985, 996, 1011, 1039, 1044, 1065, 1100, 1122, 1130, 1170, 1200, 1203, 1229, 1236, 1247, 1291, 1323, 1335, 1347, 1375, 1390, 1408, 1418, 1428, 1445, 1483, 1497, 1497, 1503, 1556, 1622, 1666, 3039, 3048, 3052, 3097, 3102, 3106, 3114, 3119, 3127, 3161, 3167, 3179, 3184
Zero-point energy: 572 kJ/mol
Entropy at 298.15 K (vibrations below 60 cm^-1 counted as 60): 500.8 J/(mol K)
Rotational constants (GHz): 1.059, 0.307, 0.285